## Enthalpies of isomers of C8H11ClO3, computed (isolated molecules, 298.15 K, ±0.5 kcal/mol)

isomer: ΔH relative to the lowest isomer listed (kcal/mol)
- CC(=O)CCOC(=O)/C=C/CCl: 0.0
- O[C@H](CCl)[C@@H](O)Cc1ccco1: 7.5
- CC(=O)CC(=O)/C=C/[C@@H](O)CCl: 8.4
- CC(=O)C[C@@H](O)/C=C/C(=O)CCl: 9.2
- C=C[C@@H](CCl)OC/C=C/C(=O)O: 17.1
- C=CO[C@@H](/C=C/CCl)OC(C)=O: 19.8
- C=C(CO/C=C\CCl)OC(C)=O: 23.4
- C=CO[C@@H](/C=C\C(=O)OC)CCl: 24.2